Enthalpies of isomers, calculated (isolated molecules, 298.15 K)

C16H18F3N3O2 (±1.4 kJ/mol):

| isomer | enthalpy above the lowest of these (kJ/mol) |
| --- | --- |
| C#C[C@@H]1C[C@@H](CC(=O)c2ccncn2)[C@@H](N)CC[C@H]1OC(F)(F)F | 0 |
| C#C[C@@H]1C[C@@H](CC(=O)c2ccncn2)[C@H](N)CC[C@H]1OC(F)(F)F | 1 |
| C#C[C@@H]1C[C@H](CC(=O)c2ccncn2)[C@@H](N)CC[C@@H]1OC(F)(F)F | 1 |
| C#C[C@@H]1C[C@@H](CC(=O)c2ccncn2)[C@H](N)CC[C@@H]1OC(F)(F)F | 6 |

C11H20N6OS (±1.2 kJ/mol):

| isomer | enthalpy above the lowest of these (kJ/mol) |
| --- | --- |
| CN(CO[C@@H]1C[C@H]2NNCCC[C@H]2N1)c1cnsn1 | 0 |
| CN(CO[C@@H]1C[C@@H]2NNCCC[C@@H]2N1)c1cnsn1 | 2 |
| CN(CO[C@@H]1C[C@H]2NNCCC[C@@H]2N1)c1cnsn1 | 10 |
| CN(CO[C@@H]1C[C@@H]2NNCCC[C@H]2N1)c1cnsn1 | 12 |

C8H9NOS (±0.9 kJ/mol):

| isomer | enthalpy above the lowest of these (kJ/mol) |
| --- | --- |
| C=C[C@@H](S/C=C\C#N)C(C)=O | 0 |
| C=C[C@@H](S/C=C/C#N)C(C)=O | 3 |

C12H12N2 (±3 kJ/mol):

| isomer | enthalpy above the lowest of these (kJ/mol) |
| --- | --- |
| CC#C[C@@H](N)Cc1ccc(C#N)cc1 | 0 |
| N#Cc1ccc(CC=C=CCN)cc1 | 18 |
| CC#C[C@@](N)(C#N)Cc1ccccc1 | 20 |
| C#C[C@@](N)(C#N)CCc1ccccc1 | 44 |

C8H8O4S (±2 kJ/mol):

| isomer | enthalpy above the lowest of these (kJ/mol) |
| --- | --- |
| CC(=O)Oc1cscc1OC(C)=O | 0 |
| COC(=O)c1oc(C=O)cc1SC | 89 |

C13H21O2P (±3 kJ/mol):

| isomer | enthalpy above the lowest of these (kJ/mol) |
| --- | --- |
| CP(C)Oc1cccc(CO)c1C(C)(C)C | 0 |
| COC(Cc1ccccc1)(CP(C)C)OC | 49 |
| CCc1cc(C)cc([P@@](C)[C@@H](CO)OC)c1 | 52 |